Conformers, calculated (gas phase, atoms numbered as in the SMILES, hydrogens last, from a machine-learned potential, ±0.1 kcal/mol)

COC(=O)n1cnnc1Cl

conformer	shape	ΔE (kcal/mol)
1	C1-O2-C3-O4 0°; O2-C3-N5-C6 1°	0.00
2	C1-O2-C3-O4 0°; O2-C3-N5-C6 180°	0.09

COC(=O)n1cnnc1OC[C@H](C)[C@H](Br)C(=O)Oc1cc[nH]c1

conformer	shape	ΔE (kcal/mol)
1	C1-O2-C3-O4 0°; O2-C3-N5-C6 -180°; N8-C9-O10-C11 1°; C9-O10-C11-C12 179°; O10-C11-C12-C13 -60°	0.00
2	C1-O2-C3-O4 0°; O2-C3-N5-C6 -1°; N8-C9-O10-C11 0°; C9-O10-C11-C12 -82°; O10-C11-C12-C13 -71°	0.37
3	C1-O2-C3-O4 0°; O2-C3-N5-C6 -5°; N8-C9-O10-C11 -3°; C9-O10-C11-C12 -81°; O10-C11-C12-C13 -56°	0.95
4	C1-O2-C3-O4 1°; O2-C3-N5-C6 179°; N8-C9-O10-C11 -5°; C9-O10-C11-C12 -175°; O10-C11-C12-C13 -151°	1.30
5	C1-O2-C3-O4 0°; O2-C3-N5-C6 -179°; N8-C9-O10-C11 0°; C9-O10-C11-C12 105°; O10-C11-C12-C13 -59°	2.19

COC(=O)n1cnnc1OC[C@H](C)[C@@H](Br)C(=O)Oc1cc[nH]c1

conformer	shape	ΔE (kcal/mol)
1	C1-O2-C3-O4 -4°; O2-C3-N5-C6 179°; N8-C9-O10-C11 3°; C9-O10-C11-C12 82°; O10-C11-C12-C13 179°	0.00
2	C1-O2-C3-O4 2°; O2-C3-N5-C6 -4°; N8-C9-O10-C11 13°; C9-O10-C11-C12 78°; O10-C11-C12-C13 178°	3.06
3	C1-O2-C3-O4 0°; O2-C3-N5-C6 1°; N8-C9-O10-C11 7°; C9-O10-C11-C12 178°; O10-C11-C12-C13 72°	4.41
4	C1-O2-C3-O4 -1°; O2-C3-N5-C6 -3°; N8-C9-O10-C11 -11°; C9-O10-C11-C12 -173°; O10-C11-C12-C13 177°	5.03
5	C1-O2-C3-O4 -1°; O2-C3-N5-C6 -4°; N8-C9-O10-C11 -6°; C9-O10-C11-C12 180°; O10-C11-C12-C13 178°	5.32

COC(=O)n1ncc(Cl)n1

conformer	shape	ΔE (kcal/mol)
1	C1-O2-C3-O4 0°; O2-C3-N5-N6 180°	0.00
2	C1-O2-C3-O4 0°; O2-C3-N5-N6 -1°	0.11

COC(=O)n1ncc(N(C(C)=O)C(N)=O)c1NN

conformer	shape	ΔE (kcal/mol)
1	C1-O2-C3-O4 0°; O2-C3-N5-N6 -1°; C7-C8-N9-C10 -88°; C8-N9-C10-C11 -5°; C8-N9-C13-N14 -169°; hydrogen bond N14-H···O12 1.84 Å; hydrogen bond N17-H···O4 2.00 Å; hydrogen bond N18-H···O15 2.26 Å	0.00
2	C1-O2-C3-O4 1°; O2-C3-N5-N6 7°; C7-C8-N9-C10 103°; C8-N9-C10-C11 -176°; C8-N9-C13-N14 5°; hydrogen bond N17-H···O4 2.00 Å	4.70
3	C1-O2-C3-O4 -2°; O2-C3-N5-N6 171°; C7-C8-N9-C10 86°; C8-N9-C10-C11 4°; C8-N9-C13-N14 171°; hydrogen bond N14-H···O12 1.83 Å	4.90
4	C1-O2-C3-O4 1°; O2-C3-N5-N6 7°; C7-C8-N9-C10 68°; C8-N9-C10-C11 8°; C8-N9-C13-N14 168°; hydrogen bond N14-H···O12 1.84 Å; hydrogen bond N18-H···O4 2.10 Å	5.02
5	C1-O2-C3-O4 -2°; O2-C3-N5-N6 -16°; C7-C8-N9-C10 70°; C8-N9-C10-C11 177°; C8-N9-C13-N14 -24°; hydrogen bond N18-H···O4 2.07 Å	9.99

COC(=O)n1ncc(Oc2cc(OC)cc(CN)c2P(C)C)n1

conformer	shape	ΔE (kcal/mol)
1	C1-O2-C3-O4 0°; O2-C3-N5-N6 -178°; C7-C8-O9-C10 -18°; C8-O9-C10-C11 -56°; C11-C12-O13-C14 -179°	0.00
2	C1-O2-C3-O4 -1°; O2-C3-N5-N6 -180°; C7-C8-O9-C10 -94°; C8-O9-C10-C11 -4°; C11-C12-O13-C14 0°	0.69
3	C1-O2-C3-O4 0°; O2-C3-N5-N6 0°; C7-C8-O9-C10 -18°; C8-O9-C10-C11 -62°; C11-C12-O13-C14 -1°	0.86
4	C1-O2-C3-O4 0°; O2-C3-N5-N6 179°; C7-C8-O9-C10 16°; C8-O9-C10-C11 59°; C11-C12-O13-C14 179°	0.89
5	C1-O2-C3-O4 0°; O2-C3-N5-N6 178°; C7-C8-O9-C10 20°; C8-O9-C10-C11 56°; C11-C12-O13-C14 180°	1.28